Isomers of C5H8OS, computed (gas phase, 298.15 K, from a machine-learned potential, ±0.7 kJ/mol)

isomer                 relative enthalpy (kJ/mol)
C1C[C@@H]2S[C@@H]2CO1  0
C1C[C@@H]2S[C@H]2CO1   123